## Reaction thermochemistry (calculated, isolated molecules, 298.15 K, ±0.8 kcal/mol)

reaction,reaction enthalpy (kcal/mol)
O=C(O)C(NBr)C(F)F + C ⇌ CC(F)F + O=C(O)CNBr,-2.1
O=C(O)C(NBr)C(F)F + ClCl ⇌ O=C(O)C(Cl)(NBr)C(F)F + Cl,-25.2
O=C(O)C(NBr)C(F)F + ClCl ⇌ O=C(O)C(NBr)C(F)(F)Cl + Cl,-28.6
O=C(O)C(NBr)C(F)F + CN ⇌ CNC(=O)C(NBr)C(F)F + O,-10.5
O=C(O)C(NBr)C(F)F + C ⇌ CC(=O)O + FC(F)CNBr,-1.6
O=C(O)C(NBr)C(F)F + CO ⇌ COC(=O)C(NBr)C(F)F + O,-6.6
O=C(O)C(NBr)C(F)F ⇌ FC(F)CNBr + O=C=O,-10.7
O=C(O)C(NBr)c1ccc(F)cc1 + CO ⇌ COC(=O)C(NBr)c1ccc(F)cc1 + O,-5.7
O=C(O)C(NBr)c1ccc(F)cc1 ⇌ Fc1ccc(CNBr)cc1 + O=C=O,-7.1
O=C(O)C(NBr)c1ccc(F)cc1 + O[N+](=O)[O-] ⇌ O=C(O)C(NBr)c1ccc(F)cc1[N+](=O)[O-] + O,-25.7
O=C(O)C(NBr)c1ccc(F)cc1 + ClCl ⇌ O=C(O)C(NBr)c1ccc(F)cc1Cl + Cl,-26.7
O=C(O)C(NBr)c1ccc(F)cc1 + CN ⇌ CNC(=O)C(NBr)c1ccc(F)cc1 + O,-9.7
O=C(O)C(NBr)c1ccc(F)cc1 + ClCl ⇌ O=C(O)C(NBr)c1ccc(F)c(Cl)c1 + Cl,-26.2
O=C(O)C(NBr)c1ccc(F)cc1 + ClCl ⇌ O=C(O)C(Cl)(NBr)c1ccc(F)cc1 + Cl,-26.2
O=C(O)C(NBr)c1ccc(F)cc1 + C ⇌ CC(=O)O + Fc1ccc(CNBr)cc1,2.0
O=C(O)C(NC(F)F)c1ccccc1 + O[N+](=O)[O-] ⇌ O=C(O)C(NC(F)F)c1cccc([N+](=O)[O-])c1 + O,-28.5
O=C(O)C(NC(F)F)c1ccccc1 + CN ⇌ CNC(=O)C(NC(F)F)c1ccccc1 + O,-9.8
O=C(O)C(NC(F)F)c1ccccc1 + ClCl ⇌ O=C(O)C(Cl)(NC(F)F)c1ccccc1 + Cl,-25.4
O=C(O)C(NC(F)F)c1ccccc1 + O[N+](=O)[O-] ⇌ O=C(O)C(NC(F)F)c1ccc([N+](=O)[O-])cc1 + O,-29.1
O=C(O)C(NC(F)F)c1ccccc1 + ClCl ⇌ O=C(O)C(NC(F)F)c1ccc(Cl)cc1 + Cl,-28.4
O=C(O)C(NC(F)F)c1ccccc1 + CO ⇌ COC(=O)C(NC(F)F)c1ccccc1 + O,-5.5
O=C(O)C(NC(F)F)c1ccccc1 + C ⇌ Cc1ccccc1 + O=C(O)CNC(F)F,3.3
O=C(O)C(NC(F)F)c1ccccc1 + ClCl ⇌ O=C(O)C(NC(F)F)c1ccccc1Cl + Cl,-28.6
O=C(O)C(NC1CC1)c1ccco1 + O[N+](=O)[O-] ⇌ O=C(O)C(NC1CC1)c1ccc([N+](=O)[O-])o1 + O,-25.0
O=C(O)C(NC1CC1)c1ccco1 + ClCl ⇌ O=C(O)C(NC1(Cl)CC1)c1ccco1 + Cl,-33.1
O=C(O)C(NC1CC1)c1ccco1 + CN ⇌ CNC(=O)C(NC1CC1)c1ccco1 + O,-9.0
O=C(O)C(NC1CC1)c1ccco1 + [H][H] ⇌ CC(C)NC(C(=O)O)c1ccco1,-39.1
O=C(O)C(NC1CC1)c1ccco1 ⇌ c1coc(CNC2CC2)c1 + O=C=O,-7.4
O=C(O)C(NC1CC1)c1ccco1 + ClCl ⇌ O=C(O)C(Cl)(NC1CC1)c1ccco1 + Cl,-27.1
O=C(O)C(NC1CC1)c1ccco1 + [H][H] ⇌ CCCNC(C(=O)O)c1ccco1,-36.0
O=C(O)C(NC1CC1)c1ccco1 + C ⇌ CC(NC1CC1)c1ccco1 + O=CO,6.2
O=C(O)C(NCCl)c1ccco1 + ClCl ⇌ O=C(O)C(NCCl)c1ccc(Cl)o1 + Cl,-24.5
O=C(O)C(NCCl)c1ccco1 + O[N+](=O)[O-] ⇌ O=C(O)C(NCCl)c1ccc([N+](=O)[O-])o1 + O,-24.6
O=C(O)C(NCCl)c1ccco1 + C ⇌ CC(NCCl)c1ccco1 + O=CO,6.1
O=C(O)C(NCCl)c1ccco1 ⇌ ClCNCc1ccco1 + O=C=O,-7.3
O=C(O)C(NCCl)c1ccco1 + O ⇌ O=C(O)C(NCO)c1ccco1 + Cl,6.1
O=C(O)C(NCCl)c1ccco1 + ClCl ⇌ O=C(O)C(NC(Cl)Cl)c1ccco1 + Cl,-24.0
O=C(O)C(NCCl)c1ccco1 + CN ⇌ CNC(=O)C(NCCl)c1ccco1 + O,-7.9
O=C(O)C(NCCl)c1ccco1 + O[N+](=O)[O-] ⇌ O=C(O)C(NCCl)c1cc([N+](=O)[O-])co1 + O,-23.2
O=C(O)C(NCc1ccccc1)c1ccncc1 ⇌ c1ccc(CNCc2ccncc2)cc1 + O=C=O,-6.2
O=C(O)C(NCc1ccccc1)c1ccncc1 + CO ⇌ COC(=O)C(NCc1ccccc1)c1ccncc1 + O,-4.9
O=C(O)C(NCc1ccccc1)c1ccncc1 + C ⇌ CNC(C(=O)O)c1ccncc1 + Cc1ccccc1,5.3
O=C(O)C(NCc1ccccc1)c1ccncc1 + O[N+](=O)[O-] ⇌ O=C(O)C(NCc1ccccc1[N+](=O)[O-])c1ccncc1 + O,-27.2
O=C(O)C(NCc1ccccc1)c1ccncc1 + CN ⇌ CNC(=O)C(NCc1ccccc1)c1ccncc1 + O,-8.9
O=C(O)C(NCc1ccccc1)c1ccncc1 + ClCl ⇌ O=C(O)C(NCc1cccc(Cl)c1)c1ccncc1 + Cl,-29.6
O=C(O)C(NCc1ccccc1)c1ccncc1 + ClCl ⇌ O=C(O)C(NC(Cl)c1ccccc1)c1ccncc1 + Cl,-31.8
O=C(O)C(NCc1ccccc1)c1ccncc1 + ClCl ⇌ O=C(O)C(Cl)(NCc1ccccc1)c1ccncc1 + Cl,-29.7
O=C(O)C(NCl)C(=O)O + C ⇌ CC(NCl)C(=O)O + O=CO,4.4
O=C(O)C(NCl)C(=O)O + CO ⇌ COC(=O)C(NCl)C(=O)O + O,-3.6
O=C(O)C(NCl)C(=O)O + ClCl ⇌ O=C(O)C(Cl)(NCl)C(=O)O + Cl,-22.9
O=C(O)C(NCl)C(=O)O + CN ⇌ CNC(=O)C(NCl)C(=O)O + O,-13.5
O=C(O)C(NCl)C(=O)O ⇌ O=C(O)CNCl + O=C=O,-9.0
O=C(O)C(NCl)C(=O)O + C ⇌ CC(=O)O + O=C(O)CNCl,0.1
O=C(O)C(NCl)c1ccc(F)cc1 + ClCl ⇌ O=C(O)C(NCl)c1ccc(F)cc1Cl + Cl,-27.7
O=C(O)C(NCl)c1ccc(F)cc1 + ClCl ⇌ O=C(O)C(Cl)(NCl)c1ccc(F)cc1 + Cl,-26.9
O=C(O)C(NCl)c1ccc(F)cc1 + ClCl ⇌ O=C(O)C(NCl)c1ccc(F)c(Cl)c1 + Cl,-26.2
O=C(O)C(NCl)c1ccc(F)cc1 + CO ⇌ COC(=O)C(NCl)c1ccc(F)cc1 + O,-5.7
O=C(O)C(NCl)c1ccc(F)cc1 + O[N+](=O)[O-] ⇌ O=C(O)C(NCl)c1ccc(F)c([N+](=O)[O-])c1 + O,-22.0
O=C(O)C(NCl)c1ccc(F)cc1 + O[N+](=O)[O-] ⇌ O=C(O)C(NCl)c1ccc(F)cc1[N+](=O)[O-] + O,-25.6
O=C(O)C(NCl)c1ccc(F)cc1 + CN ⇌ CNC(=O)C(NCl)c1ccc(F)cc1 + O,-9.0
O=C(O)C(NCl)c1ccc(F)cc1 + C ⇌ CC(NCl)c1ccc(F)cc1 + O=CO,6.0